Calculated conformers (gas phase, atoms numbered as in the SMILES, hydrogens last, from a machine-learned potential, ±0.1 kcal/mol)

C=CO[C@H](/C=C\[C@H]1CO1)NC(C)=O:

conformer: shape | ΔE (kcal/mol)
- 1: C1-C2-O3-C4 3°; C2-O3-C4-C5 -164°; O3-C4-C5-C6 -45°; C5-C6-C7-C8 -116°; O3-C4-N10-C11 -122°; hydrogen bond N10-H···O9 2.05 Å | 0.00
- 2: C1-C2-O3-C4 -166°; C2-O3-C4-C5 -171°; O3-C4-C5-C6 -47°; C5-C6-C7-C8 -121°; O3-C4-N10-C11 -100°; hydrogen bond N10-H···O9 2.05 Å | 0.53
- 3: C1-C2-O3-C4 -164°; C2-O3-C4-C5 -169°; O3-C4-C5-C6 -7°; C5-C6-C7-C8 146°; O3-C4-N10-C11 -99° | 0.88
- 4: C1-C2-O3-C4 8°; C2-O3-C4-C5 -79°; O3-C4-C5-C6 -22°; C5-C6-C7-C8 141°; O3-C4-N10-C11 -84° | 1.33
- 5: C1-C2-O3-C4 -168°; C2-O3-C4-C5 -170°; O3-C4-C5-C6 132°; C5-C6-C7-C8 57°; O3-C4-N10-C11 -105° | 1.55

C=CO[C@H](/C=C\[C@@H]1CO1)NC(C)=O:

- 1: C1-C2-O3-C4 -170°; C2-O3-C4-C5 -170°; O3-C4-C5-C6 170°; C5-C6-C7-C8 -153°; O3-C4-N10-C11 -106° | 0.00
- 2: C1-C2-O3-C4 -163°; C2-O3-C4-C5 -167°; O3-C4-C5-C6 6°; C5-C6-C7-C8 -141°; O3-C4-N10-C11 -97° | 1.28
- 3: C1-C2-O3-C4 166°; C2-O3-C4-C5 -76°; O3-C4-C5-C6 115°; C5-C6-C7-C8 55°; O3-C4-N10-C11 -154° | 1.83
- 4: C1-C2-O3-C4 -171°; C2-O3-C4-C5 -167°; O3-C4-C5-C6 154°; C5-C6-C7-C8 74°; O3-C4-N10-C11 -97° | 2.28
- 5: C1-C2-O3-C4 4°; C2-O3-C4-C5 -78°; O3-C4-C5-C6 144°; C5-C6-C7-C8 -142°; O3-C4-N10-C11 -70° | 3.00

CS(=O)(=O)CNC(=O)[C@H](N)c1ccccc1:

- 1: C1-S2-C5-N6 68°; S2-C5-N6-C7 -94°; C5-N6-C7-O8 -13°; N6-C7-C9-N10 24°; C7-C9-N10-H24 76° | 0.00
- 2: C1-S2-C5-N6 -65°; S2-C5-N6-C7 99°; C5-N6-C7-O8 13°; N6-C7-C9-N10 -148°; C7-C9-N10-H24 -155° | 2.33
- 3: C1-S2-C5-N6 67°; S2-C5-N6-C7 -99°; C5-N6-C7-O8 -3°; N6-C7-C9-N10 -149°; C7-C9-N10-H24 -158° | 3.61

C=CCC[C@H](C(=O)O)C1CC1:

- 1: C1-C2-C3-C4 116°; C2-C3-C4-C5 -65°; C3-C4-C5-C6 -66°; C4-C5-C6-O7 -37°; C5-C6-O8-H20 177° | 0.00
- 2: C1-C2-C3-C4 120°; C2-C3-C4-C5 180°; C3-C4-C5-C6 -63°; C4-C5-C6-O7 -40°; C5-C6-O8-H20 177° | 0.37
- 3: C1-C2-C3-C4 -120°; C2-C3-C4-C5 63°; C3-C4-C5-C6 -76°; C4-C5-C6-O7 -41°; C5-C6-O8-H20 177° | 0.49
- 4: C1-C2-C3-C4 -128°; C2-C3-C4-C5 65°; C3-C4-C5-C6 -171°; C4-C5-C6-O7 -93°; C5-C6-O8-H20 -177° | 0.88
- 5: C1-C2-C3-C4 -1°; C2-C3-C4-C5 -178°; C3-C4-C5-C6 -59°; C4-C5-C6-O7 124°; C5-C6-O8-H20 -178° | 1.00